# Bond lengths and angles of CN(C)[C@@H]1CC[C@H]1OC(=O)c1nc(CCO)n[nH]1, calculated (gas phase, atoms numbered as in the SMILES, hydrogens last)

bond,length (Å)
C1-N2,1.453
N2-C3,1.454
N2-C4,1.441
C4-C5,1.544
C5-C6,1.547
C6-C7,1.529
C7-O8,1.435
O8-C9,1.324
C9=O10,1.209
C9-C11,1.479
C11:N12,1.319
N12:C13,1.360
C13-C14,1.491
C14-C15,1.521
C15-O16,1.414
C13:N17,1.331
N17:N18,1.343
C7-C4,1.532
N18:C11,1.341

angle,value (degrees)
C1-N2-C3,110.6
C1-N2-C4,110.0
C3-N2-C4,110.7
N2-C4-C5,117.8
N2-C4-C7,117.6
C5-C4-C7,87.4
C4-C5-C6,88.1
C5-C6-C7,87.4
C6-C7-O8,114.4
C6-C7-C4,89.3
O8-C7-C4,116.2
C7-O8-C9,117.7
O8-C9-O10,126.9
O8-C9-C11,112.2